Electron affinities of radicals, computed (isolated molecules, 298.15 K, ±1.8 kJ/mol)

| radical | anion | electron affinity (kJ/mol) |
| --- | --- | --- |
| NC(CF)C[S] | NC(CF)C[S-] | 232.9 |